**Proton affinities (computed, isolated molecules, 298.15 K, from a machine-learned potential, ±0.6 kcal/mol)**

CN(C)c1cn[nH]n1:

{"ion_formed": "C[NH+](C)c1cn[nH]n1", "atom": "N", "proton_affinity_kcal_per_mol": 215.6}
{"ion_formed": "CN(C)c1cn[nH][nH+]1", "atom": "N", "proton_affinity_kcal_per_mol": 212.5}
{"ion_formed": "CN(C)c1c[nH+][nH]n1", "atom": "N", "proton_affinity_kcal_per_mol": 207.5}

CN(C)c1cnc(CSc2cccc(S(C)(=O)=O)c2)cn1:

{"ion_formed": "CN(C)c1cnc(CSc2cccc(S(C)(=O)=O)c2)c[nH+]1", "atom": "N", "proton_affinity_kcal_per_mol": 234.2}
{"ion_formed": "CN(C)c1c[nH+]c(CSc2cccc(S(C)(=O)=O)c2)cn1", "atom": "N", "proton_affinity_kcal_per_mol": 232.3}
{"ion_formed": "C[NH+](C)c1cnc(CSc2cccc(S(C)(=O)=O)c2)cn1", "atom": "N", "proton_affinity_kcal_per_mol": 230.4}
{"ion_formed": "CN(C)c1cnc(C[SH+]c2cccc(S(C)(=O)=O)c2)cn1", "atom": "S", "proton_affinity_kcal_per_mol": 208.0}

CN(C)c1cnc(NC(=O)NC2CCCCNC2)s1:

{"ion_formed": "CN(C)c1cnc(NC(=O)NC2CCCC[NH2+]C2)s1", "atom": "N", "proton_affinity_kcal_per_mol": 237.0}
{"ion_formed": "CN(C)c1c[nH+]c(NC(=O)NC2CCCCNC2)s1", "atom": "N", "proton_affinity_kcal_per_mol": 232.0}
{"ion_formed": "CN(C)c1cnc(NC(=[OH+])NC2CCCCNC2)s1", "atom": "O", "proton_affinity_kcal_per_mol": 231.5}
{"ion_formed": "C[NH+](C)c1cnc(NC(=O)NC2CCCCNC2)s1", "atom": "N", "proton_affinity_kcal_per_mol": 226.5}

CN(C)c1cnc(O)[nH]1:

{"ion_formed": "CN(C)c1c[nH+]c(O)[nH]1", "atom": "N", "proton_affinity_kcal_per_mol": 228.5}
{"ion_formed": "C[NH+](C)c1cnc(O)[nH]1", "atom": "N", "proton_affinity_kcal_per_mol": 215.8}
{"ion_formed": "CN(C)c1cnc([OH2+])[nH]1", "atom": "O", "proton_affinity_kcal_per_mol": 171.0}

CN(C)c1cnc(P(C)C)c(C=NO)c1:

{"ion_formed": "CN(C)c1cnc([PH+](C)C)c(C=NO)c1", "atom": "P", "proton_affinity_kcal_per_mol": 242.5}
{"ion_formed": "CN(C)c1c[nH+]c(P(C)C)c(C=NO)c1", "atom": "N", "proton_affinity_kcal_per_mol": 235.6}
{"ion_formed": "C[NH+](C)c1cnc(P(C)C)c(C=NO)c1", "atom": "N", "proton_affinity_kcal_per_mol": 220.9}

CN(C)c1cnc(SCC2(Sc3ccccc3)CCNO2)nn1:

{"ion_formed": "CN(C)c1cnc(SCC2(Sc3ccccc3)CCNO2)[nH+]n1", "atom": "N", "proton_affinity_kcal_per_mol": 235.9}
{"ion_formed": "CN(C)c1cnc(SCC2(Sc3ccccc3)CC[NH2+]O2)nn1", "atom": "N", "proton_affinity_kcal_per_mol": 233.5}
{"ion_formed": "CN(C)c1cnc(SCC2(Sc3ccccc3)CCNO2)n[nH+]1", "atom": "N", "proton_affinity_kcal_per_mol": 233.2}
{"ion_formed": "CN(C)c1c[nH+]c(SCC2(Sc3ccccc3)CCNO2)nn1", "atom": "N", "proton_affinity_kcal_per_mol": 228.7}
{"ion_formed": "C[NH+](C)c1cnc(SCC2(Sc3ccccc3)CCNO2)nn1", "atom": "N", "proton_affinity_kcal_per_mol": 217.9}
{"ion_formed": "CN(C)c1cnc(SCC2([SH+]c3ccccc3)CCNO2)nn1", "atom": "S", "proton_affinity_kcal_per_mol": 210.7}
{"ion_formed": "CN(C)c1cnc([SH+]CC2(Sc3ccccc3)CCNO2)nn1", "atom": "S", "proton_affinity_kcal_per_mol": 207.0}

CN(C)c1cnc2c(c1)CC([N+](=O)[O-])OC2NCc1ccccc1:

{"ion_formed": "CN(C)c1cnc2c(c1)CC([N+](=O)[O-])OC2[NH2+]Cc1ccccc1", "atom": "N", "proton_affinity_kcal_per_mol": 241.7}
{"ion_formed": "CN(C)c1c[nH+]c2c(c1)CC([N+](=O)[O-])OC2NCc1ccccc1", "atom": "N", "proton_affinity_kcal_per_mol": 237.9}
{"ion_formed": "C[NH+](C)c1cnc2c(c1)CC([N+](=O)[O-])OC2NCc1ccccc1", "atom": "N", "proton_affinity_kcal_per_mol": 221.7}

CN(C)c1cncn1C:

{"ion_formed": "CN(C)c1c[nH+]cn1C", "atom": "N", "proton_affinity_kcal_per_mol": 236.5}
{"ion_formed": "Cn1cncc1[NH+](C)C", "atom": "N", "proton_affinity_kcal_per_mol": 215.8}